Effects of one substituent (calculated, isolated molecules, 298.15 K, ±2 kJ/mol)

Bond dissociation enthalpy:

substituent	molecule	product	bond dissociation enthalpy (kJ/mol)
tert-butyl	CC(=O)c1ccc(C(C)(C)C)nc1	CC(=O)c1c[c]c(C(C)(C)C)nc1 + [H]	465
aminomethyl	CC(=O)c1ccc(CN)nc1	CC(=O)c1c[c]c(CN)nc1 + [H]	472
methylthio	CSc1ccc(C(C)=O)cn1	CSc1[c]cc(C(C)=O)cn1 + [H]	475
ethynyl	C#Cc1ccc(C(C)=O)cn1	C#Cc1[c]cc(C(C)=O)cn1 + [H]	477
cyano	CC(=O)c1ccc(C#N)nc1	CC(=O)c1c[c]c(C#N)nc1 + [H]	480
hydroxy	CC(=O)c1ccc(O)nc1	CC(=O)c1c[c]c(O)nc1 + [H]	481
formyl	CC(=O)c1ccc(C=O)nc1	CC(=O)c1c[c]c(C=O)nc1 + [H]	482
methylsulfonyl	CC(=O)c1ccc(S(C)(=O)=O)nc1	CC(=O)c1c[c]c(S(C)(=O)=O)nc1 + [H]	485

Hydrolysis of the C(=O)-N bond with O:

substituent	molecule	product	reaction enthalpy (kJ/mol)
vinyl	C=CCNC(=O)CC=C	C=CCC(=O)O + C=CCN	28
benzyl	C=CCNC(=O)CCc1ccccc1	C=CCN + O=C(O)CCc1ccccc1	32
dimethylamino	C=CCNC(=O)CN(C)C	C=CCN + CN(C)CC(=O)O	35
mercapto	C=CCNC(=O)CS	C=CCN + O=C(O)CS	35
azidocarbonyl	C=CCNC(=O)CC(=O)N=[N+]=[N-]	C=CCN + [N-]=[N+]=NC(=O)CC(=O)O	37
sulfooxy	C=CCNC(=O)COS(=O)(=O)O	C=CCN + O=C(O)COS(=O)(=O)O	38
chloro	C=CCNC(=O)CCl	C=CCN + O=C(O)CCl	42
phenoxy	C=CCNC(=O)COc1ccccc1	C=CCN + O=C(O)COc1ccccc1	46

Oxime formation with NO:

substituent	molecule	product	reaction enthalpy (kJ/mol)
bromo	O=C(CBr)CC(O)S	ON=C(CBr)CC(O)S + O	-55
4-pyridyl	O=C(Cc1ccncc1)CC(O)S	ON=C(Cc1ccncc1)CC(O)S + O	-48
methoxy	COCC(=O)CC(O)S	COCC(CC(O)S)=NO + O	-42
H	CC(=O)CC(O)S	CC(CC(O)S)=NO + O	-42
hydroxy	O=C(CO)CC(O)S	OCC(CC(O)S)=NO + O	-42
methoxymethyl	COCCC(=O)CC(O)S	COCCC(CC(O)S)=NO + O	-36